# Calculated vibrations (isolated molecules, harmonic)

## Cc1cc(NC(=O)c2cccnc2)nc(C(C)(C)C)n1, C15H18N4O

Harmonic vibrations (cm^-1): 21, 25, 38, 57, 67, 76, 117, 148, 165, 180, 206, 223, 235, 254, 273, 288, 302, 313, 317, 364, 387, 390, 398, 418, 481, 527, 553, 574, 598, 619, 623, 643, 711, 717, 733, 746, 822, 826, 842, 893, 900, 948, 954, 958, 961, 967, 989, 995, 1008, 1015, 1038, 1042, 1053, 1055, 1062, 1063, 1130, 1143, 1193, 1214, 1228, 1247, 1253, 1270, 1275, 1297, 1368, 1386, 1392, 1398, 1408, 1423, 1432, 1446, 1452, 1482, 1485, 1491, 1493, 1496, 1505, 1507, 1514, 1530, 1558, 1611, 1618, 1637, 1643, 1748, 3030, 3032, 3039, 3052, 3103, 3105, 3114, 3125, 3126, 3128, 3133, 3147, 3158, 3180, 3204, 3217, 3262, 3619
Zero-point energy: 8.507 eV
Entropy at 298.15 K (vibrations below 60 cm^-1 counted as 60): 591.9 J/(mol K)
Rotational constants (GHz): 0.686, 0.157, 0.133

## CC(=O)c1[nH]nnc1[N+](=O)[O-], C4H4N4O3

Harmonic vibrations (cm^-1): 31, 54, 170, 183, 206, 220, 248, 360, 404, 468, 545, 614, 638, 680, 697, 757, 787, 844, 990, 1012, 1050, 1098, 1113, 1226, 1262, 1313, 1364, 1401, 1416, 1458, 1477, 1479, 1591, 1617, 1739, 3064, 3140, 3175, 3617
Zero-point energy: 2.697 eV
Entropy at 298.15 K (vibrations below 60 cm^-1 counted as 60): 403.9 J/(mol K)
Rotational constants (GHz): 1.627, 1.105, 0.670

## CN(C)[C@@H]1C[C@H](Br)CCC1=O, C8H14BrNO

Harmonic vibrations (cm^-1): 55, 91, 112, 138, 190, 203, 225, 240, 250, 269, 315, 368, 417, 436, 457, 501, 610, 667, 745, 758, 843, 888, 912, 949, 999, 1053, 1075, 1081, 1096, 1117, 1132, 1138, 1161, 1190, 1201, 1235, 1263, 1282, 1308, 1324, 1339, 1351, 1367, 1388, 1404, 1442, 1472, 1476, 1490, 1495, 1503, 1510, 1520, 1534, 1776, 2989, 3001, 3014, 3031, 3050, 3056, 3076, 3084, 3091, 3110, 3111, 3120, 3122, 3128
Zero-point energy: 5.848 eV
Entropy at 298.15 K (vibrations below 60 cm^-1 counted as 60): 451.2 J/(mol K)
Rotational constants (GHz): 1.554, 0.393, 0.341